Conformers, computed (gas phase, atoms numbered as in the SMILES, hydrogens last, ±0.004 eV)

C1CC([C@@H]2C[C@@H]2[C@H]2CO2)C1

| conformer | shape | ΔE (eV) |
| --- | --- | --- |
| 1 | C2-C3-C4-C5 -99°; C5-C6-C7-C8 131° | 0.000 |
| 2 | C2-C3-C4-C5 -95°; C5-C6-C7-C8 5° | 0.035 |
| 3 | C2-C3-C4-C5 164°; C5-C6-C7-C8 6° | 0.079 |
| 4 | C2-C3-C4-C5 25°; C5-C6-C7-C8 16° | 0.084 |

C1CC([C@@H]2C[C@H]2[C@H]2CO2)C1

| conformer | shape | ΔE (eV) |
| --- | --- | --- |
| 1 | C2-C3-C4-C5 -95°; C5-C6-C7-C8 -46° | 0.000 |
| 2 | C2-C3-C4-C5 -97°; C5-C6-C7-C8 -171° | 0.031 |
| 3 | C2-C3-C4-C5 138°; C5-C6-C7-C8 -170° | 0.046 |
| 4 | C2-C3-C4-C5 36°; C5-C6-C7-C8 -168° | 0.048 |
| 5 | C2-C3-C4-C5 149°; C5-C6-C7-C8 -46° | 0.056 |

CN(C)CN[C@@]1(C#CNO)O[C@@]1(C)SCS(N)(=O)=O

| conformer | shape | ΔE (eV) |
| --- | --- | --- |
| 1 | C1-N2-C4-N5 -165°; N2-C4-N5-C6 78°; C4-N5-C6-C7 41°; C8-N9-O10-H30 -117°; O11-C12-S14-C15 -169°; hydrogen bond N17-H···N2 1.88 Å | 0.000 |
| 2 | C1-N2-C4-N5 -171°; N2-C4-N5-C6 147°; C4-N5-C6-C7 39°; C8-N9-O10-H30 114°; O11-C12-S14-C15 174°; hydrogen bond N17-H···N2 1.94 Å | 0.023 |
| 3 | C1-N2-C4-N5 -62°; N2-C4-N5-C6 -161°; C4-N5-C6-C7 -72°; C8-N9-O10-H30 -116°; O11-C12-S14-C15 20°; hydrogen bond N5-H···O18 2.00 Å; hydrogen bond N17-H···N2 1.99 Å | 0.144 |
| 4 | C1-N2-C4-N5 -155°; N2-C4-N5-C6 59°; C4-N5-C6-C7 45°; C8-N9-O10-H30 117°; O11-C12-S14-C15 -84°; hydrogen bond N17-H···O11 2.06 Å | 0.197 |
| 5 | C1-N2-C4-N5 166°; N2-C4-N5-C6 175°; C4-N5-C6-C7 -61°; C8-N9-O10-H30 -116°; O11-C12-S14-C15 139° | 0.280 |

CN(C)CN[C@@]1(C#CNO)O[C@]1(C)SCS(N)(=O)=O

| conformer | shape | ΔE (eV) |
| --- | --- | --- |
| 1 | C1-N2-C4-N5 -66°; N2-C4-N5-C6 -56°; C4-N5-C6-C7 84°; C8-N9-O10-H30 -120°; O11-C12-S14-C15 179°; hydrogen bond N17-H···N2 2.06 Å | 0.000 |
| 2 | C1-N2-C4-N5 64°; N2-C4-N5-C6 164°; C4-N5-C6-C7 57°; C8-N9-O10-H30 116°; O11-C12-S14-C15 -179°; hydrogen bond N17-H···O10 2.14 Å | 0.078 |
| 3 | C1-N2-C4-N5 -63°; N2-C4-N5-C6 169°; C4-N5-C6-C7 62°; C8-N9-O10-H30 120°; O11-C12-S14-C15 -170°; hydrogen bond N9-H···O18 2.25 Å | 0.142 |
| 4 | C1-N2-C4-N5 -71°; N2-C4-N5-C6 173°; C4-N5-C6-C7 -59°; C8-N9-O10-H30 -118°; O11-C12-S14-C15 -12° | 0.165 |
| 5 | C1-N2-C4-N5 -71°; N2-C4-N5-C6 171°; C4-N5-C6-C7 -61°; C8-N9-O10-H30 -117°; O11-C12-S14-C15 93°; hydrogen bond N17-H···O11 2.15 Å | 0.185 |

OCCNc1ccnc(CCO)n1

| conformer | shape | ΔE (eV) |
| --- | --- | --- |
| 1 | H14-O1-C2-C3 84°; O1-C2-C3-N4 -158°; C2-C3-N4-C5 72°; C3-N4-C5-C6 -177°; N8-C9-C10-C11 141°; hydrogen bond O1-H···O12 2.11 Å; hydrogen bond O12-H···N13 1.85 Å | 0.000 |
| 2 | H14-O1-C2-C3 -172°; O1-C2-C3-N4 62°; C2-C3-N4-C5 77°; C3-N4-C5-C6 -170°; N8-C9-C10-C11 127°; hydrogen bond O12-H···N13 1.96 Å | 0.021 |
| 3 | H14-O1-C2-C3 -67°; O1-C2-C3-N4 61°; C2-C3-N4-C5 84°; C3-N4-C5-C6 172°; N8-C9-C10-C11 -22°; hydrogen bond O12-H···N8 2.04 Å | 0.035 |
| 4 | H14-O1-C2-C3 47°; O1-C2-C3-N4 -63°; C2-C3-N4-C5 143°; C3-N4-C5-C6 168°; N8-C9-C10-C11 25°; hydrogen bond O12-H···N8 2.04 Å | 0.090 |
| 5 | H14-O1-C2-C3 30°; O1-C2-C3-N4 -82°; C2-C3-N4-C5 80°; C3-N4-C5-C6 166°; N8-C9-C10-C11 102°; hydrogen bond O1-H···N13 1.88 Å | 0.126 |

C=C[C@@H](COC)S/C=C/CC

| conformer | shape | ΔE (eV) |
| --- | --- | --- |
| 1 | C1-C2-C3-C4 130°; C2-C3-C4-O5 -62°; C3-C4-O5-C6 -180°; C2-C3-S7-C8 65°; C3-S7-C8-C9 139° | 0.000 |
| 2 | C1-C2-C3-C4 130°; C2-C3-C4-O5 -64°; C3-C4-O5-C6 179°; C2-C3-S7-C8 63°; C3-S7-C8-C9 142° | 0.003 |
| 3 | C1-C2-C3-C4 125°; C2-C3-C4-O5 -178°; C3-C4-O5-C6 -178°; C2-C3-S7-C8 58°; C3-S7-C8-C9 141° | 0.019 |
| 4 | C1-C2-C3-C4 128°; C2-C3-C4-O5 -67°; C3-C4-O5-C6 -179°; C2-C3-S7-C8 173°; C3-S7-C8-C9 143° | 0.023 |
| 5 | C1-C2-C3-C4 120°; C2-C3-C4-O5 60°; C3-C4-O5-C6 179°; C2-C3-S7-C8 -49°; C3-S7-C8-C9 135° | 0.041 |